**Conformers of CN(C)CCc1cccc(Cl)c1, calculated (isolated molecules, atoms numbered as in the SMILES, hydrogens last, ±0.1 kcal/mol)**

conformer: shape | ΔE (kcal/mol)
1: C1-N2-C4-C5 -68°; N2-C4-C5-C6 -174°; C4-C5-C6-C7 90° | 0.00
2: C1-N2-C4-C5 -170°; N2-C4-C5-C6 175°; C4-C5-C6-C7 81° | 0.06
3: C1-N2-C4-C5 -164°; N2-C4-C5-C6 66°; C4-C5-C6-C7 96° | 0.29
4: C1-N2-C4-C5 -74°; N2-C4-C5-C6 -67°; C4-C5-C6-C7 81° | 0.37
5: C1-N2-C4-C5 169°; N2-C4-C5-C6 -74°; C4-C5-C6-C7 51° | 0.88